Electron affinities of radicals (calculated, gas phase, 298.15 K, ±0.5 kcal/mol)

| radical | anion | electron affinity (kcal/mol) |
| --- | --- | --- |
| C=C[C](S(C)=O)C(C)(C)C | C=C[C-](S(C)=O)C(C)(C)C | 35.6 |
| C=C[C](OC)S(C)=O | C=C[C-](OC)S(C)=O | 37.6 |
| [CH2]S(=O)C(C=C)C(C)(C)C | C=CC(S([CH2-])=O)C(C)(C)C | 42.3 |
| [CH2]S(=O)C(C=C)OC | C=CC(OC)S([CH2-])=O | 44.5 |
| C=C[C](OC(F)(F)F)S(C)=O | C=C[C-](OC(F)(F)F)S(C)=O | 48.0 |
| [CH2]S(=O)C(C=C)OC(F)(F)F | C=CC(OC(F)(F)F)S([CH2-])=O | 52.2 |
| C=C[C](S(C)=O)C(F)(F)F | C=C[C-](S(C)=O)C(F)(F)F | 53.2 |